## Effects of one substituent (calculated, gas phase, 298.15 K, ±0.02 eV)

### Bond dissociation enthalpy

substituent	molecule	product	bond dissociation enthalpy (eV)
phenyl	CC(C)(C)c1ccc(-c2ccccc2)[nH]1	CC(C)(C)c1[c]cc(-c2ccccc2)[nH]1 + [H]	5.156
methyl	Cc1ccc(C(C)(C)C)[nH]1	Cc1c[c]c(C(C)(C)C)[nH]1 + [H]	5.151
acetoxy	CC(=O)Oc1ccc(C(C)(C)C)[nH]1	CC(=O)Oc1c[c]c(C(C)(C)C)[nH]1 + [H]	5.164
carboxy	CC(C)(C)c1ccc(C(=O)O)[nH]1	CC(C)(C)c1[c]cc(C(=O)O)[nH]1 + [H]	5.167
H	CC(C)(C)c1ccc[nH]1	CC(C)(C)c1[c]cc[nH]1 + [H]	5.154

substituent	molecule	product	bond dissociation enthalpy (eV)
ethyl	CCCNCc1ccccc1	CCC[NH] + [CH2]c1ccccc1	3.044
vinyl	C=CCNCc1ccccc1	C=CC[NH] + [CH2]c1ccccc1	3.084
mercapto	SCNCc1ccccc1	[NH]CS + [CH2]c1ccccc1	3.125
fluoro	FCNCc1ccccc1	[NH]CF + [CH2]c1ccccc1	3.192
amino	NCNCc1ccccc1	[NH]CN + [CH2]c1ccccc1	3.015

### Proton affinity

substituent	molecule	product	proton affinity (eV)
chloro	CC(=O)NCSCCl	CC(=O)NC[SH+]CCl	8.518
mercapto	CC(=O)NCSCS	CC(=O)NC[SH+]CS	8.704
benzyl	CC(=O)NCSCCc1ccccc1	CC(=O)NC[SH+]CCc1ccccc1	9.004
formyl	CC(=O)NCSCC=O	CC(=O)NC[SH+]CC=O	8.710
vinyl	C=CCSCNC(C)=O	C=CC[SH+]CNC(C)=O	8.885